Conformers of C#C[C@H]1C[C@H](C(C)(C)C)CC[C@H]1CN, calculated (isolated molecules, atoms numbered as in the SMILES, hydrogens last, machine-learned potential, ±0.4 kJ/mol):

| conformer | shape | ΔE (kJ/mol) |
| --- | --- | --- |
| 1 | C4-C5-C6-C7 61°; C11-C12-C13-N14 179°; C12-C13-N14-H36 -79°; C2 on C3 axial; C6 on C5 equatorial; C13 on C12 equatorial | 0.00 |
| 2 | C4-C5-C6-C7 60°; C11-C12-C13-N14 -180°; C12-C13-N14-H36 -66°; C2 on C3 axial; C6 on C5 equatorial; C13 on C12 equatorial | 1.59 |
| 3 | C4-C5-C6-C7 178°; C11-C12-C13-N14 -65°; C12-C13-N14-H36 172°; C2 on C3 axial; C6 on C5 equatorial; C13 on C12 equatorial | 3.51 |
| 4 | C4-C5-C6-C7 -60°; C11-C12-C13-N14 51°; C12-C13-N14-H36 -63°; C2 on C3 axial; C6 on C5 equatorial; C13 on C12 equatorial | 7.49 |
| 5 | C4-C5-C6-C7 60°; C11-C12-C13-N14 47°; C12-C13-N14-H36 66°; C2 on C3 axial; C6 on C5 equatorial; C13 on C12 equatorial | 8.79 |